Calculated positions (Å), displacements from the relaxed shape (Å), forces (meV/Å, ±9) and work on the way back, half of force times distance (meV), distorted molecules. Atoms in the order of the SMILES, hydrogens last

CP(C)[SiH2]OCF

Positions:
C1 1.039 2.100 -0.692
P2 1.213 0.210 -1.223
C3 -0.258 -0.465 -1.839
Si4 0.938 -0.700 0.780
O5 -0.443 -0.233 1.720
C6 -1.597 -0.975 1.739
F7 -2.072 -0.944 0.529
H8 0.153 2.235 -0.210
H9 1.854 2.320 -0.061
H10 1.273 2.510 -1.678
H11 -0.134 0.281 -2.890
H12 -1.191 0.096 -1.351
H13 -0.372 -1.287 -1.997
H14 2.035 -0.430 1.904
H15 0.875 -2.153 0.829
H16 -2.087 -0.543 2.574
H17 -1.468 -2.035 1.944

Displacements:
C1 -0.078 0.177 -0.019
P2 -0.142 0.070 -0.120
C3 -0.010 -0.247 0.109
Si4 -0.041 0.042 -0.122
O5 -0.052 -0.018 0.038
C6 -0.041 -0.039 -0.020
F7 0.167 -0.074 -0.028
H8 -0.010 0.122 -0.027
H9 -0.073 0.069 -0.039
H10 0.104 0.001 -0.088
H11 0.102 0.013 0.033
H12 -0.081 -0.035 0.031
H13 -0.029 0.004 0.111
H14 -0.068 -0.069 0.128
H15 -0.003 0.063 0.039
H16 0.110 -0.052 0.058
H17 -0.096 -0.041 -0.006

Forces:
C1 1695 -2908 -2946
P2 3276 384 2914
C3 -1599 21872 116
Si4 555 714 3392
O5 2026 -94 -786
C6 2817 -775 1994
F7 -2708 435 -2620
H8 -2574 961 767
H9 996 -44 780
H10 -820 797 373
H11 -1130 -2693 1968
H12 1735 -1729 -967
H13 -1972 -16714 -3339
H14 -780 61 -1436
H15 -149 -549 -572
H16 -1881 557 50
H17 515 -274 310

Work:
C1 295
P2 394
C3 2687
Si4 203
O5 67
C6 63
F7 206
H8 -61
H9 53
H10 59
H11 43
H12 55
H13 190
H14 67
H15 28
H16 116
H17 20

Sum of the work: 4485 meV. Energy above the relaxed shape: 4146 meV

COc1ccc(N(CF)C(=O)O)cc1

Positions:
C1 -1.126 3.970 0.722
O2 -1.351 2.755 1.411
C3 -0.835 1.629 0.857
C4 -0.109 1.596 -0.330
C5 0.382 0.380 -0.804
C6 0.135 -0.795 -0.112
N7 0.587 -2.046 -0.639
C8 0.157 -2.443 -1.933
F9 0.910 -1.824 -2.926
C10 1.556 -2.807 -0.034
O11 1.989 -3.846 -0.470
O12 1.964 -2.266 1.130
C13 -0.603 -0.759 1.072
C14 -1.076 0.444 1.558
H15 -1.611 4.740 1.312
H16 -1.567 3.943 -0.276
H17 -0.060 4.188 0.644
H18 0.090 2.496 -0.890
H19 0.954 0.348 -1.719
H20 -0.873 -2.130 -2.079
H21 0.291 -3.513 -2.044
H22 2.581 -2.821 1.437
H23 -0.795 -1.677 1.607
H24 -1.644 0.492 2.475

Displacements:
C1 0.000 0.000 0.000
O2 0.000 0.000 0.000
C3 0.000 0.000 0.000
C4 0.000 0.000 0.000
C5 0.000 0.000 0.000
C6 0.000 0.000 0.000
N7 0.000 0.000 0.000
C8 0.000 0.000 0.000
F9 0.000 0.000 0.000
C10 0.000 0.000 0.000
O11 0.000 0.000 0.000
O12 0.000 0.000 0.000
C13 0.000 0.000 0.000
C14 0.000 0.000 0.000
H15 0.000 0.000 0.000
H16 0.000 0.000 0.000
H17 0.000 0.000 0.000
H18 0.000 0.000 0.000
H19 0.000 0.000 0.000
H20 0.000 0.000 0.000
H21 0.000 0.000 0.000
H22 -0.054 0.049 -0.026
H23 0.000 0.000 0.000
H24 0.000 0.000 0.000

Forces:
C1 -9 -18 -10
O2 -2 -13 12
C3 17 22 -32
C4 -3 17 5
C5 -8 -19 0
C6 -20 10 19
N7 13 -13 10
C8 -24 -7 2
F9 6 -2 -3
C10 -125 53 -123
O11 15 49 56
O12 -3542 3103 -1862
C13 26 7 -45
C14 -12 -5 26
H15 -4 13 2
H16 6 8 4
H17 7 2 -4
H18 0 -11 12
H19 2 4 0
H20 18 -11 -1
H21 -3 13 2
H22 3645 -3190 1920
H23 -4 -15 14
H24 -1 1 -3

Work:
C1 0
O2 0
C3 0
C4 0
C5 0
C6 0
N7 0
C8 0
F9 0
C10 0
O11 0
O12 0
C13 0
C14 0
H15 0
H16 0
H17 0
H18 0
H19 0
H20 0
H21 0
H22 202
H23 0
H24 0

Sum of the work: 202 meV. Energy above the relaxed shape: 185 meV

CP(C)[C@@H](CC=O)CCc1ccccc1

Positions:
C1 1.897 3.042 -0.306
P2 0.569 2.118 0.687
C3 1.160 2.612 2.249
C4 1.255 0.318 0.434
C5 0.483 -0.379 1.406
C6 0.961 -1.837 1.366
O7 1.969 -2.262 0.981
C8 1.205 -0.052 -0.973
C9 -0.026 -0.018 -1.874
C10 -1.110 -0.713 -1.438
C11 -2.331 -0.153 -0.904
C12 -3.316 -0.984 -0.382
C13 -3.143 -2.436 -0.228
C14 -2.092 -2.987 -0.779
C15 -1.027 -2.113 -1.188
H16 1.748 4.085 -0.279
H17 1.735 2.878 -1.502
H18 2.884 2.763 -0.154
H19 0.523 2.231 2.911
H20 1.122 3.703 2.402
H21 2.362 2.403 2.384
H22 2.351 0.370 0.736
H23 -0.539 -0.672 1.110
H24 0.420 -0.067 2.321
H25 0.291 -2.395 2.013
H26 1.582 -1.093 -1.011
H27 2.070 0.547 -1.533
H28 0.227 -0.249 -2.987
H29 -0.386 1.165 -1.860
H30 -2.361 0.880 -0.939
H31 -4.194 -0.496 0.072
H32 -4.056 -3.035 -0.034
H33 -1.902 -4.219 -0.720
H34 0.058 -2.662 -1.613

Displacements:
C1 0.050 0.001 0.135
P2 0.004 -0.050 0.141
C3 -0.016 -0.003 0.028
C4 0.031 -0.115 -0.002
C5 0.066 0.089 0.034
C6 0.042 0.044 -0.126
O7 -0.018 0.013 -0.108
C8 -0.090 0.009 0.047
C9 -0.042 -0.074 -0.014
C10 0.012 0.089 -0.067
C11 -0.016 0.076 0.031
C12 0.026 0.036 0.046
C13 0.045 -0.037 0.124
C14 -0.086 -0.004 0.019
C15 -0.043 0.077 0.118
H16 0.000 -0.027 -0.007
H17 0.034 0.021 0.003
H18 0.029 0.033 0.007
H19 -0.050 0.094 -0.080
H20 0.044 0.011 0.050
H21 0.140 0.066 0.023
H22 0.097 -0.084 -0.071
H23 0.099 -0.162 0.010
H24 -0.017 0.006 -0.073
H25 0.057 0.176 -0.005
H26 -0.051 0.004 0.002
H27 -0.009 0.041 -0.007
H28 -0.041 -0.013 -0.105
H29 -0.071 0.071 0.041
H30 0.067 0.034 0.032
H31 0.066 0.062 0.161
H32 -0.073 -0.020 -0.079
H33 -0.021 -0.163 0.031
H34 0.123 -0.009 0.031

Forces:
C1 -3062 -1150 -3879
P2 1072 279 -3549
C3 5690 1994 -634
C4 1182 5469 1013
C5 -1030 -6220 -5179
C6 -2703 1990 4027
O7 3285 -1459 -1995
C8 3047 -1083 -3528
C9 2751 6581 -2682
C10 -5523 -5280 3883
C11 1227 -2713 -699
C12 74 -430 1144
C13 -4719 2971 -316
C14 4962 -3507 -452
C15 3102 -1823 -2821
H16 -16 1351 636
H17 195 -12 2672
H18 1839 -545 796
H19 -1868 -1859 3445
H20 -270 -302 -483
H21 -3012 -26 116
H22 -1213 -205 -230
H23 -175 1185 -216
H24 99 1867 5321
H25 -562 -1234 -8
H26 -61 354 -166
H27 -1856 -1104 1113
H28 -69 343 1981
H29 944 -2586 -455
H30 -716 1966 78
H31 362 -455 -399
H32 822 518 470
H33 -498 3622 -346
H34 -3295 1503 1345

Work:
C1 339
P2 255
C3 57
C4 297
C5 399
C6 267
O7 -69
C8 225
C9 282
C10 398
C11 124
C12 -20
C13 181
C14 211
C15 303
H16 20
H17 -7
H18 -20
H19 178
H20 20
H21 210
H22 42
H23 106
H24 189
H25 125
H26 -2
H27 18
H28 105
H29 135
H30 -11
H31 34
H32 54
H33 295
H34 189

Sum of the work: 4930 meV. Energy above the relaxed shape: 5071 meV

O=C[C@@H](S)/C=C\c1ccc(C(F)(F)F)cc1

Positions:
O1 -2.459 -4.070 0.081
C2 -2.310 -3.099 0.786
C3 -1.065 -2.282 0.874
S4 -0.358 -2.568 2.541
C5 -0.119 -2.617 -0.225
C6 0.582 -1.660 -0.930
C7 0.548 -0.202 -0.704
C8 0.696 0.385 0.577
C9 0.722 1.771 0.775
C10 0.625 2.584 -0.397
C11 0.690 4.112 -0.159
F12 -0.091 4.708 -1.052
F13 0.300 4.416 1.066
F14 1.946 4.514 -0.329
C15 0.569 2.041 -1.614
C16 0.548 0.644 -1.795
H17 -3.104 -2.864 1.485
H18 -1.364 -1.250 0.933
H19 -0.134 -3.862 2.347
H20 -0.008 -3.603 -0.541
H21 1.171 -1.988 -1.741
H22 0.793 -0.305 1.445
H23 0.756 2.148 1.751
H24 0.512 2.671 -2.506
H25 0.470 0.217 -2.825

Displacements:
O1 -0.020 0.017 -0.003
C2 0.011 0.026 -0.013
C3 0.002 -0.003 -0.006
S4 0.034 0.024 -0.015
C5 -0.016 -0.059 -0.004
C6 -0.009 -0.014 -0.019
C7 -0.055 -0.012 -0.015
C8 0.016 0.018 -0.013
C9 0.031 0.026 0.010
C10 -0.003 0.003 -0.055
C11 0.005 0.043 0.010
F12 -0.005 0.006 0.009
F13 0.016 -0.034 0.018
F14 0.015 -0.024 0.005
C15 -0.004 -0.003 0.011
C16 -0.020 -0.025 -0.001
H17 0.019 -0.047 -0.005
H18 -0.007 -0.022 0.018
H19 -0.045 0.015 0.012
H20 0.017 -0.003 -0.035
H21 -0.018 0.010 0.002
H22 0.026 -0.022 -0.005
H23 0.002 -0.017 -0.007
H24 -0.019 -0.029 -0.023
H25 -0.056 -0.034 -0.035

Forces:
O1 317 175 -256
C2 -452 -1108 134
C3 325 -673 -91
S4 -152 156 82
C5 1065 3502 -748
C6 -1683 -838 1839
C7 724 84 426
C8 -162 -450 840
C9 -396 -1424 -2658
C10 370 1370 4072
C11 -56 -2764 -1030
F12 -30 809 74
F13 -88 536 157
F14 118 692 71
C15 -241 -983 -2836
C16 -343 255 -1052
H17 -326 546 423
H18 94 570 -268
H19 93 -323 16
H20 -57 -1549 -166
H21 571 -325 -808
H22 -65 710 -671
H23 181 678 1036
H24 57 -142 389
H25 136 496 1025

Work:
O1 1
C2 18
C3 -2
S4 1
C5 110
C6 4
C7 24
C8 11
C9 38
C10 110
C11 65
F12 -3
F13 8
F14 7
C15 14
C16 -1
H17 17
H18 9
H19 4
H20 -5
H21 8
H22 7
H23 9
H24 3
H25 30

Sum of the work: 489 meV. Energy above the relaxed shape: 488 meV

O=[N+]([O-])[C@@H]1CSCS1

Positions:
O1 -2.179 -0.372 1.716
N2 -1.261 0.215 1.092
O3 -1.069 1.380 0.928
C4 -0.249 -0.709 0.397
C5 1.105 -0.304 0.682
S6 1.766 0.612 -0.765
C7 0.262 0.662 -1.689
S8 -0.621 -0.886 -1.289
H9 -0.372 -1.716 0.946
H10 1.831 -1.129 0.763
H11 1.140 0.354 1.542
H12 -0.378 1.455 -1.501
H13 0.440 0.593 -2.732

Displacements:
O1 0.039 -0.046 0.028
N2 0.020 0.041 0.000
O3 0.011 0.009 -0.020
C4 0.048 0.065 -0.047
C5 -0.026 -0.020 0.025
S6 0.025 -0.027 0.022
C7 0.063 0.058 0.032
S8 0.053 0.028 0.012
H9 0.118 0.017 0.029
H10 0.056 0.018 -0.034
H11 -0.034 0.006 0.000
H12 0.040 -0.015 -0.007
H13 0.004 0.023 0.050

Forces:
O1 1245 1531 -859
N2 -590 -3222 362
O3 -435 1771 273
C4 -2104 -3306 2364
C5 2868 1279 -528
S6 641 580 88
C7 70 -1972 -37
S8 -205 145 -792
H9 -416 1425 -1039
H10 -756 168 337
H11 137 -86 219
H12 -944 1622 588
H13 487 64 -977

Work:
O1 23
N2 72
O3 -3
C4 213
C5 57
S6 -1
C7 56
S8 8
H9 27
H10 25
H11 3
H12 33
H13 23

Sum of the work: 536 meV. Energy above the relaxed shape: 529 meV